## Reaction thermochemistry (calculated, isolated molecules, 298.15 K, ±2 kJ/mol)

reaction,type,ΔH (kJ/mol)
OCCCOCCl + C -> CCCOCCl + CO,exchange of groups with methane,26.9
OCCCOCCl + ClCl -> OCCCOC(Cl)Cl + Cl,chlorination of a saturated carbon,-114.0
OCCCOCCl + O -> OCCCOCO + Cl,exchange of chlorine for hydroxyl,4.3
OCCCOCCl + C -> CCO + CCOCCl,exchange of groups with methane,13.9
NC1CCN(C=O)CC1 + ClCl -> NC1CCN(C=O)C(Cl)C1 + Cl,chlorination of a saturated carbon,-135.2
NC1CCN(C=O)CC1 + OO -> NC1CCN(C(=O)O)CC1 + O,oxidation of the C(=O)-H group with hydrogen peroxide,-342.8
NC1CCN(C=O)CC1 + ClCl -> NC1(Cl)CCN(C=O)CC1 + Cl,chlorination of a saturated carbon,-156.5
C=COCC=CN(C)C + O -> C=COCC(O)CN(C)C,addition of water to the C=C bond,-29.8
C=COCC=CN(C)C + Br -> CC(Br)OCC=CN(C)C,addition of hydrogen bromide to the C=C bond,-87.5
C=COCC=CN(C)C + ClCl -> C=COCC=CN(C)CCl + Cl,chlorination of a saturated carbon,-134.9
C=COCC=CN(C)C + Cl -> CN(C)C=CCOCCCl,addition of hydrogen chloride to the C=C bond,-44.1
CC(=O)c1nnon1 + O -> CC(O)(O)c1nnon1,hydration of the carbonyl group,-25.6
CC(=O)c1nnon1 + NO -> CC(=NO)c1nnon1 + O,oxime formation,-57.6
CC(=O)c1nnon1 + [H][H] -> CC(O)c1nnon1,hydrogenation of the C=O bond,-74.7
CC(=O)c1nnon1 + C -> CC + O=Cc1nnon1,exchange of groups with methane,47.7
CP(C)(=O)CC=O + [H][H] -> CP(C)(=O)CCO,hydrogenation of the C=O bond,-85.1
CP(C)(=O)CC=O + CO -> COC(O)CP(C)(C)=O,addition of methanol to the carbonyl group,-71.2
CP(C)(=O)CC=O + ClCl -> CP(C)(=O)C(Cl)C=O + Cl,chlorination of a saturated carbon,-105.0
CP(C)(=O)CC=O + NO -> CP(C)(=O)CC=NO + O,oxime formation,-58.4
C[Si](C)(C)C=[O+][O-] + ClCl -> C[Si](C)(C=[O+][O-])CCl + Cl,chlorination of a saturated carbon,-90.5
COC(=N)CCCl -> C=CC(=N)OC + Cl,loss of hydrogen chloride,56.6
COC(=N)CCCl + [H][H] -> COC(N)CCCl,hydrogenation of the C=N bond,-60.5
COC(=N)CCCl + C -> CCCl + COC(C)=N,exchange of groups with methane,5.8
COC(=N)CCCl + C -> CCCCl + COC=N,exchange of groups with methane,29.7
CC(O)C=CS -> CC(=O)C=CS + [H][H],loss of hydrogen from the alcohol,39.2
CC(O)C=CS + O -> CC(O)C(O)CS,addition of water to the C=C bond,-49.4
CC(O)C=CS + Cl -> CC(O)CC(S)Cl,addition of hydrogen chloride to the C=C bond,-54.1
CC(O)C=CS + [H][H] -> CC(O)CCS,hydrogenation of the C=C bond,-120.4